Heats of reaction (computed, isolated molecules, 298.15 K, ±0.6 kcal/mol)

reaction                                                                     type                                                 heat of reaction (kcal/mol)  ΔG (kcal/mol)
C=CCC=CNCC=C + chlorine, ClCl -> C=CCNC=CC(Cl)C=C + hydrogen chloride, Cl    chlorination of a saturated carbon                   -30.9                        -30.3
C=CCC=CNCC=C + methane, C -> ethylene, C=C + C=CCNC=CCC                      exchange of groups with methane                      5.2                          4.3
C=CCC=CNCC=C + hydrogen chloride, Cl -> C=CCNC=CCCCCl                        addition of hydrogen chloride to the C=C bond        -15.2                        -3.8
C=CCC=CNCC=C + 1,3-butadiene, C=CC=C -> C=CCNC1CC=CCC1CC=C                   Diels-Alder reaction with 1,3-butadiene              -35.2                        -19.8
C=CCC=CNCC=C + bromine, BrBr -> C=CCNC=CCC(Br)CBr                            addition of bromine to the C=C bond                  -30.4                        -18.4
C=CCC=CNCC=C + hydrogen, [H][H] -> C=CCNC=CCCC                               hydrogenation of the C=C bond                        -30.1                        -21.5
C=CCC=CNCC=C + hydrogen chloride, Cl -> C=CCNC=CCC(C)Cl                      addition of hydrogen chloride to the C=C bond        -18.4                        -7.4
C=CCC=CNCC=C + chlorine, ClCl -> C=CCC=CNC(Cl)C=C + hydrogen chloride, Cl    chlorination of a saturated carbon                   -33.7                        -32.7
CSC=CCCN + methane, C -> CC=CSC + ethylamine, CCN                            exchange of groups with methane                      3.9                          1.1
CSC=CCCN + chlorine, ClCl -> NCCC=CSCCl + hydrogen chloride, Cl              chlorination of a saturated carbon                   -27.1                        -26.4
CSC=CCCN + water, O -> CSCC(O)CCN                                            addition of water to the C=C bond                    -12.0                        -0.1
CSC=CCCN + methane, C -> CCC=CSC + methylamine, CN                           exchange of groups with methane                      5.8                          3.4
CSC=CCCN + 1,3-butadiene, C=CC=C -> CSC1CC=CCC1CCN                           Diels-Alder reaction with 1,3-butadiene              -36.9                        -21.7
CSC=CCCN + hydrogen chloride, Cl -> CSC(Cl)CCCN                              addition of hydrogen chloride to the C=C bond        -13.0                        -2.0
CSC=CCCN + hydrogen, [H][H] -> CSCCCCN                                       hydrogenation of the C=C bond                        -26.3                        -17.3
CSC=CCCN + hydrogen peroxide, OO -> CS(=O)C=CCCN + water, O                  oxidation of the sulfur atom with hydrogen peroxide  -50.0                        -48.7
C=CC(C=O)C(F)F + hydrogen, [H][H] -> CCC(C=O)C(F)F                           hydrogenation of the C=C bond                        -31.2                        -22.4
C=CC(C=O)C(F)F + hydroxylamine, NO -> C=CC(C=NO)C(F)F + water, O             oxime formation                                      -13.9                        -12.5
C=CC(C=O)C(F)F + water, O -> CC(O)C(C=O)C(F)F                                addition of water to the C=C bond                    -14.1                        -2.2
C=CC(C=O)C(F)F + hydrogen bromide, Br -> CC(Br)C(C=O)C(F)F                   addition of hydrogen bromide to the C=C bond         -18.6                        -7.4
C=CC(C=O)C(F)F + hydrogen chloride, Cl -> O=CC(CCCl)C(F)F                    addition of hydrogen chloride to the C=C bond        -16.3                        -5.5
C=CC(C=O)C(F)F + water, O -> C=CC(C(O)O)C(F)F                                hydration of the carbonyl group                      -10.8                        1.0
C=CC(C=O)C(F)F + 1,3-butadiene, C=CC=C -> O=CC(C(F)F)C1CC=CCC1               Diels-Alder reaction with 1,3-butadiene              -39.5                        -24.3
C=CC(C=O)C(F)F + water, O -> O=CC(CCO)C(F)F                                  addition of water to the C=C bond                    -10.9                        1.1
CSCOCC(C)=O + chlorine, ClCl -> CSCOC(Cl)C(C)=O + hydrogen chloride, Cl      chlorination of a saturated carbon                   -31.9                        -31.1
CSCOCC(C)=O + hydrogen peroxide, OO -> CC(=O)COCS(C)=O + water, O            oxidation of the sulfur atom with hydrogen peroxide  -50.4                        -47.5
CSCOCC(C)=O + methanol, CO -> COC(C)(O)COCSC                                 addition of methanol to the carbonyl group           -9.0                         4.9
CSCOCC(C)=O + methylamine, CN -> CN=C(C)COCSC + water, O                     imine formation with methylamine                     -0.8                         0.8
CSCOCC(C)=O + water, O -> CSCOCC(C)(O)O                                      hydration of the carbonyl group                      -7.9                         4.4
CSCOCC(C)=O + chlorine, ClCl -> CSC(Cl)OCC(C)=O + hydrogen chloride, Cl      chlorination of a saturated carbon                   -29.6                        -28.6
CSCOCC(C)=O + hydroxylamine, NO -> CSCOCC(C)=NO + water, O                   oxime formation                                      -11.0                        -9.1
CSCOCC(C)=O + methane, C -> ethane, CC + CSCOCC=O                            exchange of groups with methane                      10.5                         10.2
CC(=O)ON=CCl + hydrogen, [H][H] -> CC(=O)ONCCl                               hydrogenation of the C=N bond                        -23.7                        -14.8
CC(=O)ON=CCl + chlorine, ClCl -> O=C(CCl)ON=CCl + hydrogen chloride, Cl      chlorination of a saturated carbon                   -22.1                        -21.2
CC(=O)ON=CCl + methane, C -> ethane, CC + O=CON=CCl                          exchange of groups with methane                      9.2                          9.1
COC(=O)C(N)Cl + chlorine, ClCl -> NC(Cl)C(=O)OCCl + hydrogen chloride, Cl    chlorination of a saturated carbon                   -25.9                        -25.3
COC(=O)C(N)Cl + chlorine, ClCl -> COC(=O)C(N)(Cl)Cl + hydrogen chloride, Cl  chlorination of a saturated carbon                   -23.8                        -23.0
COC(=O)C(N)Cl + methane, C -> CC(N)Cl + methyl formate, COC=O                exchange of groups with methane                      4.1                          2.3
COC(=O)C(N)Cl + methane, C -> methyl acetate, COC(C)=O + NCCl                exchange of groups with methane                      1.1                          -1.6
COC(=O)C(N)Cl + water, O -> methanol, CO + NC(Cl)C(=O)O                      hydrolysis of the C(=O)-O bond                       5.7                          4.6
COC(=O)C(N)Cl + water, O -> COC(=O)C(N)O + hydrogen chloride, Cl             exchange of chlorine for hydroxyl                    2.3                          2.9
N=CC=CC(=O)O + methylamine, CN -> CNC(=O)C=CC=N + water, O                   condensation of the acid with methylamine            -6.8                         -6.4
N=CC=CC(=O)O + methane, C -> C=N + CC=CC(=O)O                                exchange of groups with methane                      8.5                          6.7
N=CC=CC(=O)O + 1,3-butadiene, C=CC=C -> N=CC1CC=CCC1C(=O)O                   Diels-Alder reaction with 1,3-butadiene              -37.2                        -22.3
N=CC=CC(=O)O + hydrogen chloride, Cl -> N=CC(Cl)CC(=O)O                      addition of hydrogen chloride to the C=C bond        -10.0                        0.6
N=CC=CC(=O)O + methane, C -> C=CC=N + acetic acid, CC(=O)O                   exchange of groups with methane                      3.5                          1.2
N=CC=CC(=O)O + bromine, BrBr -> N=CC(Br)C(Br)C(=O)O                          addition of bromine to the C=C bond                  -20.2                        -8.5
N=CC=CC(=O)O + water, O -> N=CC(O)CC(=O)O                                    addition of water to the C=C bond                    -10.0                        1.5
N=CC=CC(=O)O + water, O -> N=CCC(O)C(=O)O                                    addition of water to the C=C bond                    -11.0                        1.5